Electron affinities of radicals, computed (gas phase, 298.15 K, from a machine-learned potential, ±0.5 kcal/mol)

{"radical": "O=C1[CH]C(C2CC2)CN1Cl", "anion": "O=C1[CH-]C(C2CC2)CN1Cl", "electron_affinity_kcal_per_mol": 48.0}
{"radical": "[NH]CN1CCOC(Cl)C1", "anion": "[NH-]CN1CCOC(Cl)C1", "electron_affinity_kcal_per_mol": 31.8}
{"radical": "[O]P(=O)(O)Oc1cccc(-c2ccco2)c1", "anion": "O=P([O-])(O)Oc1cccc(-c2ccco2)c1", "electron_affinity_kcal_per_mol": 108.9}
{"radical": "FC(F)(F)c1cocc1[S]", "anion": "FC(F)(F)c1cocc1[S-]", "electron_affinity_kcal_per_mol": 58.7}
{"radical": "COC1CCCC(O[O])C1", "anion": "COC1CCCC(O[O-])C1", "electron_affinity_kcal_per_mol": 32.3}
{"radical": "N#CC1=Nc2ccc(C=O)cc2[N]1", "anion": "N#Cc1nc2ccc(C=O)cc2[n-]1", "electron_affinity_kcal_per_mol": 100.2}
{"radical": "Clc1ccc(C2CN=N[N]2)cc1", "anion": "Clc1ccc(C2CN=N[N-]2)cc1", "electron_affinity_kcal_per_mol": 57.2}
{"radical": "CC1CCC1CC[O]", "anion": "CC1CCC1CC[O-]", "electron_affinity_kcal_per_mol": 44.4}